Reaction enthalpies from bond strengths (computed, gas phase, 298.15 K, bond dissociation enthalpies in kJ/mol, from a machine-learned potential, ±2 kJ/mol)

O=[N+]([O-])Cc1ccc(F)cc1 + Cl (hydrogen chloride) -> O=[N+]([O-])Cc1ccc(F)cc1Cl + [H][H] (hydrogen); broken C-H in O=[N+]([O-])Cc1ccc(F)cc1 476.0, Cl-H in Cl (hydrogen chloride) 431.1; formed C-Cl in O=[N+]([O-])Cc1ccc(F)cc1Cl 401.0, H-H in [H][H] (hydrogen) 435.4; ΔH 907.1 - 836.4 = 70.7 kJ/mol